Relaxed molecules: computed positions (Å); atoms in the order of the SMILES, hydrogens last

20
C6H10N2O2
C 2.676 2.608 1.158
C 1.954 1.572 0.341
O 2.531 0.673 -0.227
C 0.443 1.712 0.271
C -0.196 0.580 -0.457
N -1.090 -0.132 0.098
C -1.665 -1.156 -0.693
O -2.184 -0.945 -1.763
C -1.634 -2.514 -0.022
N -2.190 -3.602 -0.793
H 3.748 2.461 1.077
H 2.407 3.609 0.823
H 2.370 2.524 2.202
H 0.028 1.793 1.276
H 0.223 2.653 -0.245
H 0.137 0.385 -1.477
H -0.597 -2.732 0.241
H -2.164 -2.415 0.926
H -1.667 -3.716 -1.651
H -3.130 -3.363 -1.081

Bonds of each atom but hydrogen, with their lengths:
C1: C2 1.504, H11 1.085, H12 1.089, H13 1.091
C2: C1 1.504, O3 1.210, C4 1.519
O3: C2 1.210
C4: C2 1.519, C5 1.490, H14 1.090, H15 1.096
C5: C4 1.490, N6 1.271, H16 1.091
N6: C5 1.271, C7 1.416
C7: N6 1.416, O8 1.208, C9 1.515
O8: C7 1.208
C9: C7 1.515, N10 1.445, H17 1.092, H18 1.091
N10: C9 1.445, H19 1.011, H20 1.012

Double bonds: C2=O3, C5=N6, C7=O8

C5=N6 E: C4 and C7 on opposite sides

SMILES: CC(=O)C/C=N/C(=O)CN

24
C9H12NPS
C 2.892 -0.986 -1.307
P 1.523 -0.892 -0.086
C 1.717 0.866 0.409
C 0.129 -0.779 -1.301
C -1.249 -1.000 -0.649
C -2.290 -1.017 -1.686
N -3.084 -1.018 -2.527
C -1.551 0.010 0.421
C -1.475 -0.187 1.771
C -1.698 1.005 2.514
C -1.939 2.080 1.707
S -1.903 1.651 0.050
H 2.824 -0.198 -2.058
H 3.843 -0.891 -0.784
H 2.877 -1.955 -1.803
H 1.720 1.532 -0.455
H 2.665 0.969 0.938
H 0.918 1.162 1.088
H 0.142 0.182 -1.823
H 0.291 -1.559 -2.047
H -1.250 -1.981 -0.172
H -1.253 -1.148 2.211
H -1.690 1.060 3.591
H -2.159 3.093 1.996

Bonds of each atom but hydrogen, with their lengths:
C1: P2 1.837, H13 1.091, H14 1.089, H15 1.089
P2: C1 1.837, C3 1.837, C4 1.853
C3: P2 1.837, H16 1.091, H17 1.090, H18 1.090
C4: P2 1.853, C5 1.540, H19 1.094, H20 1.091
C5: C4 1.540, C6 1.469, C8 1.502, H21 1.091
C6: C5 1.469, N7 1.157
N7: C6 1.157
C8: C5 1.502, C9 1.366, S12 1.719
C9: C8 1.366, C10 1.422, H22 1.080
C10: C9 1.422, C11 1.366, H23 1.078
C11: C10 1.366, S12 1.712, H24 1.076
S12: C8 1.719, C11 1.712

Triple bond: C6#N7
Aromatic bonds: C8:C9, C8:S12, C9:C10, C10:C11, C11:S12

C5 [C@H]: H21, C6, C8 anticlockwise seen from C4

SMILES: CP(C)C[C@H](C#N)c1cccs1

31
C11H18O2
C -0.547 -1.198 -2.553
C -0.609 -2.035 -1.271
C 0.431 -3.145 -1.326
C -2.006 -2.647 -1.118
C -0.334 -1.136 -0.069
O 0.549 -1.405 0.731
C -1.180 0.071 0.096
C -0.811 1.149 0.803
C 0.502 1.332 1.529
O 0.527 0.569 2.724
C 0.720 2.770 1.884
C 1.298 3.683 0.838
C 2.121 3.272 2.030
H 0.439 -0.749 -2.677
H -1.288 -0.400 -2.555
H -0.738 -1.839 -3.413
H 1.436 -2.737 -1.415
H 0.237 -3.784 -2.188
H 0.403 -3.756 -0.426
H -2.791 -1.892 -1.124
H -2.083 -3.217 -0.191
H -2.192 -3.327 -1.950
H -2.137 0.080 -0.406
H -1.510 1.976 0.862
H 1.316 1.009 0.868
H 0.548 -0.349 2.429
H -0.025 3.187 2.548
H 0.938 4.698 0.795
H 1.550 3.248 -0.117
H 2.916 2.558 1.871
H 2.319 4.012 2.789

Bonds of each atom but hydrogen, with their lengths:
C1: C2 1.532, H14 1.090, H15 1.089, H16 1.089
C2: C1 1.532, C3 1.522, C4 1.533, C5 1.526
C3: C2 1.522, H17 1.088, H18 1.090, H19 1.088
C4: C2 1.533, H20 1.089, H21 1.091, H22 1.091
C5: C2 1.526, O6 1.221, C7 1.483
O6: C5 1.221
C7: C5 1.483, C8 1.341, H23 1.081
C8: C7 1.341, C9 1.511, H24 1.084
C9: C8 1.511, O10 1.418, C11 1.497, H25 1.097
O10: C9 1.418, H26 0.964
C11: C9 1.497, C12 1.504, C13 1.495, H27 1.082
C12: C11 1.504, C13 1.506, H28 1.078, H29 1.079
C13: C11 1.495, C12 1.506, H30 1.080, H31 1.078

Double bonds: C5=O6, C7=C8

C9 [C@H]: H25, O10, C11 anticlockwise seen from C8
C7=C8 Z: C5 and C9 on the same side

SMILES: CC(C)(C)C(=O)/C=C\[C@H](O)C1CC1

21
C8H7ClF3NO
F -1.328 3.481 -0.549
C -0.828 2.388 -1.118
F -0.509 2.661 -2.366
F -1.797 1.470 -1.116
O 0.287 1.943 -0.499
C 0.155 1.623 0.871
Cl 0.664 3.010 1.869
C 1.040 0.426 1.152
C 0.531 -0.796 0.441
C -0.416 -1.624 1.034
C -0.894 -2.722 0.329
N -0.495 -3.042 -0.904
C 0.416 -2.242 -1.467
C 0.951 -1.121 -0.845
H -0.887 1.429 1.116
H 1.051 0.265 2.229
H 2.051 0.678 0.834
H -0.777 -1.426 2.036
H -1.629 -3.379 0.777
H 0.731 -2.513 -2.466
H 1.681 -0.510 -1.358

Bonds of each atom but hydrogen, with their lengths:
F1: C2 1.330
C2: F1 1.330, F3 1.317, F4 1.335, O5 1.351
F3: C2 1.317
F4: C2 1.335
O5: C2 1.351, C6 1.413
C6: O5 1.413, Cl7 1.783, C8 1.515, H15 1.088
Cl7: C6 1.783
C8: C6 1.515, C9 1.503, H16 1.089, H17 1.089
C9: C8 1.503, C10 1.391, C14 1.391
C10: C9 1.391, C11 1.390, H18 1.083
C11: C10 1.390, N12 1.335, H19 1.083
N12: C11 1.335, C13 1.337
C13: N12 1.337, C14 1.389, H20 1.082
C14: C9 1.391, C13 1.389, H21 1.081

Aromatic bonds: C9:C10, C9:C14, C10:C11, C11:N12, N12:C13, C13:C14

C6 [C@H]: H15, Cl7, C8 anticlockwise seen from O5

SMILES: FC(F)(F)O[C@H](Cl)Cc1ccncc1

23
C6H13N3O
C 1.099 -1.169 2.222
N 0.365 -1.077 0.969
C 0.636 -2.249 0.142
C 0.657 0.169 0.275
C -0.555 0.634 -0.549
O -1.729 0.410 0.190
C -0.627 -0.083 -1.849
N -0.672 -0.594 -2.886
C -0.459 2.137 -0.851
N -1.565 2.689 -1.600
H 0.813 -2.085 2.737
H 0.849 -0.323 2.859
H 2.186 -1.186 2.068
H 0.057 -2.213 -0.776
H 1.700 -2.322 -0.120
H 0.351 -3.144 0.691
H 1.550 0.103 -0.359
H 0.827 0.940 1.027
H -1.514 -0.355 0.751
H -0.404 2.638 0.116
H 0.471 2.331 -1.387
H -2.437 2.458 -1.141
H -1.602 2.290 -2.530

Bonds of each atom but hydrogen, with their lengths:
C1: N2 1.455, H11 1.089, H12 1.088, H13 1.098
N2: C1 1.455, C3 1.460, C4 1.456
C3: N2 1.460, H14 1.086, H15 1.098, H16 1.088
C4: N2 1.456, C5 1.538, H17 1.097, H18 1.090
C5: C4 1.538, O6 1.405, C7 1.486, C9 1.536
O6: C5 1.405, H19 0.973
C7: C5 1.486, N8 1.157
N8: C7 1.157
C9: C5 1.536, N10 1.445, H20 1.090, H21 1.091
N10: C9 1.445, H22 1.012, H23 1.013

Triple bond: C7#N8

SMILES: CN(C)C[C@](O)(C#N)CN

27
C10H14O3
C 3.569 -1.663 4.390
O 3.597 -1.421 2.980
C 2.436 -0.967 2.474
O 1.448 -0.781 3.141
C 2.551 -0.738 1.023
C 1.503 -0.267 0.328
C 1.548 -0.009 -1.093
C 0.527 0.479 -1.831
C -0.793 0.825 -1.345
C -1.748 1.332 -2.142
C -3.132 1.669 -1.694
C -4.147 0.680 -2.259
O -3.939 -0.633 -1.774
H 3.330 -0.749 4.926
H 4.564 -2.009 4.645
H 2.825 -2.418 4.628
H 3.501 -0.958 0.554
H 0.592 -0.071 0.879
H 2.485 -0.224 -1.592
H 0.696 0.634 -2.890
H -1.016 0.683 -0.294
H -1.524 1.476 -3.196
H -3.402 2.673 -2.031
H -3.190 1.651 -0.605
H -5.153 0.958 -1.951
H -4.112 0.699 -3.354
H -3.015 -0.853 -1.915

Bonds of each atom but hydrogen, with their lengths:
C1: O2 1.431, H14 1.086, H15 1.084, H16 1.086
O2: C1 1.431, C3 1.345
C3: O2 1.345, O4 1.206, C5 1.473
O4: C3 1.206
C5: C3 1.473, C6 1.343, H17 1.082
C6: C5 1.343, C7 1.445, H18 1.083
C7: C6 1.445, C8 1.351, H19 1.083
C8: C7 1.351, C9 1.449, H20 1.084
C9: C8 1.449, C10 1.343, H21 1.084
C10: C9 1.343, C11 1.493, H22 1.087
C11: C10 1.493, C12 1.526, H23 1.093, H24 1.091
C12: C11 1.526, O13 1.415, H25 1.088, H26 1.096
O13: C12 1.415, H27 0.960

Double bonds: C3=O4, C5=C6, C7=C8, C9=C10

C5=C6 E: C3 and C7 on opposite sides
C7=C8 Z: C6 and C9 on the same side
C9=C10 E: C8 and C11 on opposite sides

SMILES: COC(=O)/C=C/C=C\C=C\CCO

17
C4H9NO3
C 1.788 -0.551 -0.441
N 0.416 -1.036 -0.425
C -0.295 -0.724 -1.652
C -0.318 -0.687 0.760
C -0.647 0.788 0.931
O -0.138 1.727 0.369
O -1.623 0.943 1.845
O -1.906 2.339 2.052
H 1.863 0.533 -0.565
H 2.281 -0.834 0.488
H 2.316 -1.034 -1.263
H -0.385 0.353 -1.836
H -1.294 -1.158 -1.612
H 0.236 -1.172 -2.490
H -1.260 -1.238 0.786
H 0.251 -0.985 1.643
H -1.282 2.736 1.410

Bonds of each atom but hydrogen, with their lengths:
C1: N2 1.455, H9 1.094, H10 1.089, H11 1.090
N2: C1 1.455, C3 1.452, C4 1.437
C3: N2 1.452, H12 1.096, H13 1.090, H14 1.089
C4: N2 1.437, C5 1.521, H15 1.092, H16 1.092
C5: C4 1.521, O6 1.207, O7 1.346
O6: C5 1.207
O7: C5 1.346, O8 1.439
O8: O7 1.439, H17 0.979

Double bond: C5=O6

SMILES: CN(C)CC(=O)OO

17
C4H7NO4S
C 0.406 -2.719 -0.516
S -1.073 -1.851 0.035
C -0.310 -0.595 1.093
C 0.418 0.340 0.183
O 1.603 0.265 -0.053
C -0.386 1.416 -0.571
O 0.308 1.911 -1.623
N -0.654 2.508 0.485
O -1.590 2.289 1.241
O 0.091 3.462 0.516
H 0.924 -3.162 0.331
H 1.077 -2.058 -1.058
H 0.063 -3.507 -1.181
H -1.126 -0.091 1.609
H 0.377 -1.050 1.803
H -1.374 1.076 -0.859
H 1.247 1.768 -1.434

Bonds of each atom but hydrogen, with their lengths:
C1: S2 1.801, H11 1.087, H12 1.087, H13 1.087
S2: C1 1.801, C3 1.811
C3: S2 1.811, C4 1.494, H14 1.089, H15 1.088
C4: C3 1.494, O5 1.211, C6 1.540
O5: C4 1.211
C6: C4 1.540, O7 1.354, N8 1.543, H16 1.084
O7: C6 1.354, H17 0.968
N8: C6 1.543, O9 1.223, O10 1.211
O9: N8 1.223
O10: N8 1.211

Double bonds: C4=O5, N8=O9

C6 [C@H]: H16, O7, N8 anticlockwise seen from C4

SMILES: CSCC(=O)[C@H](O)[N+](=O)[O-]